# Reaction energies (calculated, gas phase, 298.15 K, ±0.03 eV)

reaction: type, heat of reaction (eV), ΔG (eV), log10 K
C=CC(C)NC(=O)c1ccccc1 + ClCl (chlorine) → C=CC(C)(Cl)NC(=O)c1ccccc1 + Cl (hydrogen chloride): chlorination of a saturated carbon, -1.265, -1.213, 20.5
C=CC(C)NC(=O)c1ccccc1 + [H][H] (hydrogen) → CCC(C)NC(=O)c1ccccc1: hydrogenation of the C=C bond, -1.350, -0.979, 16.5